**Reaction thermochemistry (calculated, gas phase, 298.15 K, from a machine-learned potential, ±3 kJ/mol)**

| reaction | type | ΔH (kJ/mol) | Gibbs energy of reaction (kJ/mol) |
| --- | --- | --- | --- |
| C=CC([SiH3])NC=COC + hydrogen, [H][H] -> C=CC([SiH3])NCCOC | hydrogenation of the C=C bond | -99.8 | -64.1 |
| C=CC([SiH3])NC=COC + water, O -> C=CC([SiH3])NCC(O)OC | addition of water to the C=C bond | -63.9 | -15.5 |
| C=CC([SiH3])NC=COC + methane, C -> propene, C=CC + COC=CNC[SiH3] | exchange of groups with methane | 20.5 | 9.4 |
| C=CC([SiH3])NC=COC + 1,3-butadiene, C=CC=C -> COC=CNC([SiH3])C1CC=CCC1 | Diels-Alder reaction with 1,3-butadiene | -160.6 | -97.5 |
| Nc1cccc(C(=O)OCS)c1 + chlorine, ClCl -> Nc1cc(C(=O)OCS)ccc1Cl + hydrogen chloride, Cl | chlorination of the aromatic ring | -127.1 | -123.9 |
| Nc1cccc(C(=O)OCS)c1 + methane, C -> Cc1cccc(N)c1 + O=COCS | exchange of groups with methane | 45.4 | 32.4 |
| Nc1cccc(C(=O)OCS)c1 + nitric acid, O[N+](=O)[O-] -> Nc1cc(C(=O)OCS)cc([N+](=O)[O-])c1 + water, O | nitration of the aromatic ring with nitric acid | -125.0 | -118.8 |
| Nc1cccc(C(=O)OCS)c1 + chlorine, ClCl -> Nc1cccc(C(=O)OC(S)Cl)c1 + hydrogen chloride, Cl | chlorination of a saturated carbon | -106.7 | -104.1 |